## Computed electron affinities of radicals (gas phase, 298.15 K, ±0.02 eV)

radical: anion | electron affinity (eV)
CO[CH]C(=O)CC(=O)[N+](=O)[O-]: CO[CH-]C(=O)CC(=O)[N+](=O)[O-] | 2.204
CS(=O)(=O)C(=O)CC(=O)[C](F)F: CS(=O)(=O)C(=O)CC(=O)[C-](F)F | 2.583
[CH2]S(=O)C(=O)CC(=O)CC(=O)O: [CH2-]S(=O)C(=O)CC(=O)CC(=O)O | 2.897
[CH2]S(=O)(=O)C(=O)CC(=O)Cl: [CH2-]S(=O)(=O)C(=O)CC(=O)Cl | 3.041
[CH2]S(=O)(=O)C(=O)CC(=O)C(F)(F)F: [CH2-]S(=O)(=O)C(=O)CC(=O)C(F)(F)F | 3.150
[CH2]S(=O)(=O)C(=O)CC(=O)C(F)F: [CH2-]S(=O)(=O)C(=O)CC(=O)C(F)F | 3.191
[CH2]S(=O)(=O)C(=O)CC(=O)CC#N: [CH2-]S(=O)(=O)C(=O)CC(=O)CC#N | 3.254
COc1ccc(C(=O)[CH]C(=O)C(F)(F)F)cc1: COc1ccc(C(=O)[CH-]C(=O)C(F)(F)F)cc1 | 3.376
CP(C)C(=O)[CH]C(=O)O: CP(C)C(=O)[CH-]C(=O)O | 3.442
CS(=O)(=O)C(=O)CC(=O)[CH]C#N: CS(=O)(=O)C(=O)CC(=O)[CH-]C#N | 3.586
CS(=O)C(=O)CC(=O)[CH]C(=O)O: CS(=O)C(=O)CC(=O)[CH-]C(=O)O | 3.623
CS(=O)C(=O)[CH]C(=O)CC(=O)O: CS(=O)C(=O)[CH-]C(=O)CC(=O)O | 3.760
COCC(=O)[CH]C(=O)[N+](=O)[O-]: COCC(=O)[CH-]C(=O)[N+](=O)[O-] | 3.767
CP(C)C(=O)CC([O])=O: CP(C)C(=O)CC(=O)[O-] | 3.916
CS(=O)(=O)C(=O)[CH]C(=O)C(F)F: CS(=O)(=O)C(=O)[CH-]C(=O)C(F)F | 4.148
CS(=O)(=O)C(=O)[CH]C(=O)Cl: CS(=O)(=O)C(=O)[CH-]C(=O)Cl | 4.185
CS(=O)(=O)C(=O)[CH]C(=O)C(F)(F)F: CS(=O)(=O)C(=O)[CH-]C(=O)C(F)(F)F | 4.208
CS(=O)C(=O)CC(=O)CC([O])=O: CS(=O)C(=O)CC(=O)CC(=O)[O-] | 4.240
CS(=O)(=O)C(=O)[CH]C(=O)CC#N: CS(=O)(=O)C(=O)[CH-]C(=O)CC#N | 4.263